Computed enthalpies of isomers (gas phase, 298.15 K)

**C14H13ClO (±0.7 kcal/mol)**

isomer	ΔH relative to the lowest isomer listed (kcal/mol)
OCCc1ccc(-c2ccc(Cl)cc2)cc1	0.0
OCc1cccc(Cc2ccc(Cl)cc2)c1	3.8
OC[C@H](c1ccccc1)c1ccc(Cl)cc1	3.9
Clc1cccc(OCCc2ccccc2)c1	9.0
CO[C@H](c1ccccc1)c1ccc(Cl)cc1	12.7
CC#C[C@H]1CC[C@@H](c2ccc(Cl)cc2)C1=O	37.6
C#CC[C@H]1CC[C@H](c2ccc(Cl)cc2)C1=O	39.7
C=CO[C@H](C#CC)/C=C/c1ccc(Cl)cc1	74.3

**C14H14N4O3 (±0.3 kcal/mol)**

isomer	ΔH relative to the lowest isomer listed (kcal/mol)
C=Cc1c(NC)cc(/C=N/O)cc1C(=O)Oc1ncc[nH]1	0.0
C=Cc1c(NC)cc(/C=N\O)cc1C(=O)Oc1ncc[nH]1	2.2

**C8H15NO3Si (±0.2 kcal/mol)**

isomer	ΔH relative to the lowest isomer listed (kcal/mol)
C[Si](C)(C)[C@H]1C(=O)N[C@@H]1CC(=O)O	0.0
C[Si](C)(C)[C@H]1C(=O)N[C@H]1CC(=O)O	1.7

**C15H24N6O2 (±0.3 kcal/mol)**

isomer	ΔH relative to the lowest isomer listed (kcal/mol)
C[C@@H]1[C@H](C(=O)C2CCCCC2)CNC[C@@H]1NC(=O)c1nn[nH]n1	0.0
C[C@H]1[C@H](NC(=O)c2nn[nH]n2)CNC[C@H]1C(=O)C1CCCCC1	0.2
C[C@H]1[C@@H](NC(=O)c2nn[nH]n2)CNC[C@@H]1C(=O)C1CCCCC1	0.2
C[C@H]1[C@H](C(=O)C2CCCCC2)CNC[C@@H]1NC(=O)c1nn[nH]n1	2.2

**C11H11ClO (±0.6 kcal/mol)**

isomer	ΔH relative to the lowest isomer listed (kcal/mol)
Cl[C@H]1CCC=C1Oc1ccccc1	0.0
COc1ccc(/C=C/C=C\Cl)cc1	13.0
ClC/C=C/C=C\Oc1ccccc1	14.4
OC[C@H]1C=C(c2ccc(Cl)cc2)C1	15.7
C=CCO/C=C\c1ccc(Cl)cc1	18.3
OCCC=C=Cc1ccc(Cl)cc1	20.6
C#CCC[C@H](Cl)Oc1ccccc1	27.8
COC[C@H]1C=C1c1ccc(Cl)cc1	48.6

**C16H23N5O2 (±0.3 kcal/mol)**

isomer	ΔH relative to the lowest isomer listed (kcal/mol)
ONc1nc2c([nH]1)CCC[C@H]2[C@H](O)[C@@H]1CCCCc2[nH]ncc21	0.0
ONc1nc2c([nH]1)CCC[C@H]2[C@@H](O)[C@@H]1CCCCc2[nH]ncc21	1.1
ONc1nc2c([nH]1)CCC[C@H]2[C@@H](O)[C@H]1CCCCc2[nH]ncc21	3.4
ONc1nc2c([nH]1)CCC[C@H]2[C@H](O)[C@H]1CCCCc2[nH]ncc21	4.0

**C11H13NO4 (±0.3 kcal/mol)**

isomer	ΔH relative to the lowest isomer listed (kcal/mol)
O=[N+]([O-])c1ccc(C/C(O)=C/CCO)cc1	0.0
O=[N+]([O-])c1ccc(C/C(O)=C\CCO)cc1	3.0

**C4H3F3O2S (±0.5 kcal/mol)**

isomer	ΔH relative to the lowest isomer listed (kcal/mol)
CSC(=O)C(=O)C(F)(F)F	0.0
O=CCC(=S)OC(F)(F)F	5.8